## Tautomers, calculated (gas phase, 298.15 K, from a machine-learned potential, ±0.5 kcal/mol)

tautomer A: tautomer B | ΔH (A to B) (kcal/mol) | ΔG (A to B) (kcal/mol)
CC(O)=Nc1ccc(CN)s1: CC(=O)Nc1ccc(CN)s1 | -9.7 | -10.3
C=C(O)N=C1CC=C(CN)S1: CC(=O)Nc1ccc(CN)s1 | -30.1 | -31.1
C=C(O)Nc1ccc(CN)s1: CC(=O)Nc1ccc(CN)s1 | -24.4 | -24.8
CC(=O)N=C1CC=C(CN)S1: CC(=O)Nc1ccc(CN)s1 | -11.9 | -12.5
CC(=O)N=C1CC=C([N+](=O)[O-])S1: CC(=O)Nc1ccc([N+](=O)[O-])s1 | -15.8 | -16.1
CC(O)=Nc1ccc([N+](=O)[O-])s1: CC(=O)Nc1ccc([N+](=O)[O-])s1 | -11.3 | -11.6
C=C(O)Nc1ccc([N+](=O)[O-])s1: CC(=O)Nc1ccc([N+](=O)[O-])s1 | -24.8 | -25.2
C=C(O)N=C1CC=C([N+](=O)[O-])S1: CC(=O)Nc1ccc([N+](=O)[O-])s1 | -34.1 | -34.6